Enthalpies of homolysis of CN(CN)C(=O)CCc1ccccc1, computed (gas phase, 298.15 K, machine-learned potential, ±0.6 kcal/mol):

bond	radicals formed	enthalpy of homolysis (kcal/mol)
C-H	CN(CN)C(=O)CCc1[c]cccc1 + [H] (hydrogen atom)	113.6
C-H	CN(CN)C(=O)CCc1cc[c]cc1 + [H] (hydrogen atom)	112.9
C-H	CN(CN)C(=O)CCc1c[c]ccc1 + [H] (hydrogen atom)	112.5
C-C	[CH2]CC(=O)N(C)CN + [c]1ccccc1 (phenyl radical)	105.0
N-H	CN(C[NH])C(=O)CCc1ccccc1 + [H] (hydrogen atom)	102.7
C-H	CN(CN)C(=O)[CH]Cc1ccccc1 + [H] (hydrogen atom)	95.7
C-H	CN([CH]N)C(=O)CCc1ccccc1 + [H] (hydrogen atom)	94.2
C-H	[CH2]N(CN)C(=O)CCc1ccccc1 + [H] (hydrogen atom)	93.2
C-N	C[N]CN + O=[C]CCc1ccccc1	92.2
C-N	[CH3] (methyl radical) + NC[N]C(=O)CCc1ccccc1	89.5
C-H	CN(CN)C(=O)C[CH]c1ccccc1 + [H] (hydrogen atom)	89.0
C-C	CN([C]=O)CN + [CH2]Cc1ccccc1	88.1
C-N	C[N]C(=O)CCc1ccccc1 + [CH2]N	86.3
C-N	[CH2]N(C)C(=O)CCc1ccccc1 + [NH2] (amino radical)	82.8
C-C	[CH2]C(=O)N(C)CN + [CH2]c1ccccc1 (benzyl radical)	76.5